A distorted molecule, computed positions (bohr) and forces (hartree/bohr, ±0.00018). Atoms in the order of the SMILES, hydrogens last

C=C(/C=C\C=O)B(O)O

Energy above the relaxed shape: 0.0240 hartree

{"atoms": ["C", "C", "C", "C", "C", "O", "B", "O", "O", "H", "H", "H", "H", "H", "H", "H"],
 "positions": [[-2.419, 1.677, -0.277], [-0.485, 0.268, -0.942], [0.029, -2.201, 0.308], [-0.09, -2.771, 2.869], [-0.341, -0.756, 4.872], [-0.633, -1.235, 6.975], [1.377, 0.827, -3.239], [2.641, -0.93, -4.257], [1.596, 3.342, -4.08], [-2.801, 3.417, -1.302], [-3.744, 1.11, 1.13], [0.403, -3.815, -0.926], [0.254, -4.632, 3.445], [-0.164, 1.248, 4.181], [3.763, -0.366, -5.655], [0.644, 4.52, -3.215]],
 "forces": [[-0.0143, 0.024, -0.0091], [0.0367, -0.0413, -0.006], [-0.0129, -0.0132, 0.0365], [0.0018, 0.0543, -0.0439], [0.0153, 0.0129, -0.1114], [-0.0144, -0.0198, 0.105], [-0.0574, 0.0998, 0.0413], [0.065, -0.0543, -0.0606], [0.0256, -0.048, -0.0211], [-0.0024, -0.0009, 0.0041], [-0.0069, -0.0017, 0.0086], [0.0016, 0.0075, 0.0001], [0.0024, -0.0235, 0.0111], [-0.0005, -0.0097, 0.0017], [-0.0186, -0.0088, 0.0228], [-0.021, 0.0228, 0.021]]}